Computed bond lengths and angles (isolated molecules, atoms numbered as in the SMILES, hydrogens last):

**C=CCOCOCC#N**

bond: length (Å)
- C1=C2: 1.332
- C2-C3: 1.495
- C3-O4: 1.431
- O4-C5: 1.392
- C5-O6: 1.412
- O6-C7: 1.407
- C7-C8: 1.476
- C8#N9: 1.156

angle: value (degrees)
- C1-C2-C3: 123.3
- C2-C3-O4: 111.7
- C3-O4-C5: 113.3
- O4-C5-O6: 112.4
- C5-O6-C7: 112.9
- O6-C7-C8: 111.8
- C7-C8-N9: 178.8

**CNC[C@H](C)NNc1cc(Cl)c(CO)cc1S**

bond: length (Å)
- C1-N2: 1.456
- N2-C3: 1.457
- C3-C4: 1.518
- C4-C5: 1.515
- C4-N6: 1.460
- N6-N7: 1.408
- N7-C8: 1.386
- C8:C9: 1.397
- C9:C10: 1.383
- C10-Cl11: 1.741
- C10:C12: 1.394
- C12-C13: 1.502
- C13-O14: 1.420
- C12:C15: 1.391
- C15:C16: 1.390
- C16-S17: 1.771
- C16:C8: 1.406

angle: value (degrees)
- C1-N2-C3: 112.2
- N2-C3-C4: 110.8
- C3-C4-C5: 111.7
- C3-C4-N6: 107.1
- C5-C4-N6: 110.3
- C4-N6-N7: 111.2
- N6-N7-C8: 117.0
- N7-C8-C9: 121.6
- N7-C8-C16: 119.6
- C9-C8-C16: 118.7
- C8-C9-C10: 119.4
- C9-C10-Cl11: 117.6
- C9-C10-C12: 123.3
- Cl11-C10-C12: 119.1

**CC(C)N1CC[C@H](C=O)CC1=O**

bond: length (Å)
- C1-C2: 1.522
- C2-C3: 1.521
- C2-N4: 1.469
- N4-C5: 1.461
- C5-C6: 1.518
- C6-C7: 1.518
- C7-C8: 1.511
- C8=O9: 1.207
- C7-C10: 1.523
- C10-C11: 1.517
- C11=O12: 1.224
- C11-N4: 1.359

angle: value (degrees)
- C1-C2-C3: 112.1
- C1-C2-N4: 110.6
- C3-C2-N4: 111.4
- C2-N4-C5: 117.1
- C2-N4-C11: 117.4
- C5-N4-C11: 125.4
- N4-C5-C6: 113.3
- C5-C6-C7: 110.6
- C6-C7-C8: 112.9
- C6-C7-C10: 108.9
- C8-C7-C10: 111.3
- C7-C8-O9: 124.6
- C7-C10-C11: 115.1
- C10-C11-O12: 119.0